Calculated isomers (isolated molecules, 298.15 K)

**C15H22O2Si (±0.3 kcal/mol)**

isomer: enthalpy above the lowest of these (kcal/mol)
C=C[C@H](O/C=C\[Si](C)(C)C)c1ccc(OC)cc1: 0.7
C=C[C@H](O/C=C/[Si](C)(C)C)c1ccc(OC)cc1: 0.0

**C10H15N (±0.5 kcal/mol)**

CC(C)c1ccc(C2CC2)[nH]1: 28.4
CCc1ccc(C2CCC2)[nH]1: 27.6
Cc1cccc(CN(C)C)c1: 16.8
Cc1ncccc1C(C)(C)C: 8.2
CC(C)CNc1ccccc1: 8.2
CNc1cccc(C(C)C)c1: 8.0
Cc1cccnc1C(C)(C)C: 7.6
CCCNc1cccc(C)c1: 7.4
CCNc1cccc(CC)c1: 7.4
CCc1ncccc1C(C)C: 5.5
CCc1cccnc1C(C)C: 4.8
CC(C)Cc1cccc(N)c1: 0.0

**C8H10N2O (±0.5 kcal/mol)**

C#CCNC(=O)[C@H](C#C)CN: 69.0
C#CC[C@H](C#N)CNC(C)=O: 27.4
COc1nccc(C2CC2)n1: 14.7
CC(=O)c1ccncc1CN: 0.0

**C6H14FO2P (±0.2 kcal/mol)**

CP(C)[C@H](O)[C@H](O)CCF: 0.9
CP(C)[C@H](O)[C@@H](O)CCF: 0.0

**C18H17N5O (±1 kcal/mol)**

N[C@]1(/N=C/c2ccccc2)CO[C@H]1Nc1cnc2ccncc2c1: 49.7
OCc1cccc(NCc2ccnc(/C=N/c3cnccn3)c2)c1: 39.7
O=C(NCc1cc2c(nn1)CCC2)Nc1ccc2ncccc2c1: 16.6
CN(C)c1ccc2cccc(/C=N/c3ccncc3C(N)=O)c2n1: 10.9
CC(C)c1cc([C@H](O)n2c3cccnc3c3cncnc32)ccn1: 8.7
O=C(Nc1cc2ncccc2cn1)[C@H]1CCCc2ncncc2C1: 0.0

**C11H16O (±0.2 kcal/mol)**

CC#C[C@H](C=O)/C=C\C(C)(C)C: 4.9
CC#C[C@H](C=O)/C=C/C(C)(C)C: 0.0